## Calculated vibrations (isolated molecules, harmonic)

### C=C(/C=C\Cc1ccccc1)C(C)(C)C, C15H20

Harmonic vibrations (cm^-1): 17, 28, 34, 70, 99, 148, 204, 216, 253, 273, 278, 323, 326, 335, 366, 374, 405, 410, 431, 472, 503, 525, 623, 628, 636, 711, 725, 756, 766, 789, 846, 860, 875, 924, 927, 934, 946, 952, 959, 961, 987, 1000, 1004, 1019, 1049, 1050, 1050, 1063, 1100, 1171, 1186, 1198, 1202, 1229, 1245, 1252, 1269, 1316, 1321, 1336, 1363, 1396, 1399, 1424, 1438, 1455, 1482, 1486, 1488, 1492, 1497, 1509, 1513, 1529, 1532, 1633, 1653, 1669, 1686, 3024, 3030, 3034, 3035, 3093, 3099, 3104, 3109, 3111, 3113, 3118, 3138, 3156, 3160, 3169, 3170, 3184, 3194, 3206, 3244
Zero-point energy: 808.0 kJ/mol
Entropy at 298.15 K (vibrations below 60 cm^-1 counted as 60): 513.7 J/(mol K)
Rotational constants (GHz): 1.334, 0.275, 0.253

### C=C(/C=C\Cc1ccccc1)C(F)(F)F, C12H11F3

Harmonic vibrations (cm^-1): 24, 27, 42, 67, 111, 160, 209, 233, 262, 327, 383, 401, 412, 413, 466, 495, 511, 563, 587, 628, 658, 710, 716, 746, 754, 783, 815, 838, 863, 918, 941, 963, 974, 992, 1006, 1007, 1018, 1051, 1072, 1102, 1154, 1172, 1176, 1201, 1212, 1215, 1224, 1285, 1296, 1342, 1357, 1370, 1449, 1465, 1486, 1489, 1532, 1631, 1652, 1688, 1697, 3036, 3078, 3154, 3167, 3169, 3176, 3176, 3187, 3196, 3208, 3264
Zero-point energy: 527.3 kJ/mol
Entropy at 298.15 K (vibrations below 60 cm^-1 counted as 60): 484.2 J/(mol K)
Rotational constants (GHz): 1.600, 0.245, 0.239

### C=C(/C=C/Cc1ccccc1)C(N)=O, C12H13NO

Harmonic vibrations (cm^-1): 26, 31, 53, 60, 137, 158, 180, 205, 294, 300, 335, 339, 392, 410, 453, 507, 530, 589, 626, 629, 646, 705, 711, 765, 774, 807, 826, 831, 860, 929, 930, 957, 987, 990, 1003, 1004, 1017, 1026, 1051, 1099, 1099, 1171, 1198, 1203, 1233, 1250, 1290, 1334, 1347, 1362, 1370, 1413, 1450, 1481, 1488, 1534, 1619, 1633, 1638, 1655, 1697, 1757, 3024, 3058, 3149, 3152, 3170, 3172, 3185, 3185, 3195, 3206, 3244, 3603, 3744
Zero-point energy: 583.1 kJ/mol
Entropy at 298.15 K (vibrations below 60 cm^-1 counted as 60): 483.7 J/(mol K)
Rotational constants (GHz): 1.595, 0.310, 0.291

### C=C(/C=C\Cc1ccccc1)C(N)=O, C12H13NO

Harmonic vibrations (cm^-1): 14, 32, 38, 61, 92, 141, 207, 270, 303, 314, 332, 370, 411, 438, 472, 501, 524, 568, 614, 628, 656, 694, 712, 763, 780, 800, 827, 851, 860, 919, 938, 946, 977, 988, 1005, 1006, 1018, 1048, 1050, 1099, 1104, 1172, 1192, 1199, 1220, 1229, 1266, 1320, 1333, 1362, 1363, 1418, 1447, 1488, 1491, 1532, 1618, 1633, 1652, 1669, 1696, 1761, 3047, 3110, 3136, 3153, 3157, 3164, 3169, 3185, 3194, 3207, 3255, 3595, 3733
Zero-point energy: 583.4 kJ/mol
Entropy at 298.15 K (vibrations below 60 cm^-1 counted as 60): 482.3 J/(mol K)
Rotational constants (GHz): 1.353, 0.375, 0.324

### C=C(/C=C/Cc1ccccc1)Oc1ccccc1, C17H16O

Harmonic vibrations (cm^-1): 15, 26, 38, 41, 46, 79, 142, 170, 194, 203, 282, 336, 377, 406, 410, 420, 444, 496, 510, 536, 581, 622, 624, 629, 679, 706, 712, 719, 768, 770, 812, 817, 833, 839, 846, 860, 924, 928, 954, 958, 983, 987, 988, 997, 1003, 1004, 1012, 1022, 1023, 1042, 1051, 1089, 1099, 1171, 1171, 1179, 1198, 1202, 1233, 1257, 1270, 1315, 1331, 1334, 1342, 1344, 1362, 1376, 1435, 1482, 1488, 1488, 1530, 1534, 1633, 1641, 1643, 1652, 1656, 1715, 3023, 3058, 3170, 3171, 3172, 3177, 3182, 3185, 3185, 3193, 3195, 3202, 3206, 3208, 3213, 3274
Zero-point energy: 734.8 kJ/mol
Entropy at 298.15 K (vibrations below 60 cm^-1 counted as 60): 533.7 J/(mol K)
Rotational constants (GHz): 1.377, 0.147, 0.147

### C=C(/C=C\Cl)B(O)O, C4H6BClO2

Harmonic vibrations (cm^-1): 38, 52, 133, 174, 276, 296, 387, 447, 494, 516, 589, 611, 669, 711, 728, 779, 813, 946, 967, 986, 1022, 1039, 1191, 1254, 1354, 1392, 1433, 1456, 1622, 1664, 3133, 3151, 3226, 3234, 3857, 3870
Zero-point energy: 266.2 kJ/mol
Entropy at 298.15 K (vibrations below 60 cm^-1 counted as 60): 388.5 J/(mol K)
Rotational constants (GHz): 2.311, 1.295, 0.982